Tautomeric equilibria (calculated, isolated molecules, 298.15 K, machine-learned potential, ±1.5 kJ/mol)

tautomer A,tautomer B,ΔH (A to B) (kJ/mol),ΔG (A to B) (kJ/mol)
CCC(=O)CC1CC1,CC=C(O)CC1CC1,43.2,45.3
CCC(=O)CC1CC1,CCC(O)=CC1CC1,37.3,40.1
N=C(CC(F)F)C(F)F,NC(=CC(F)F)C(F)F,5.8,5.8
N=C(CC(F)F)C(F)F,NC(CC(F)F)=C(F)F,33.4,34.6
CC(=O)c1ccc(C)o1,C=C(O)c1ccc(C)o1,51.7,53.9
CC(=O)c1ccc(C)o1,C=C1C=CC(C(=C)O)O1,125.6,129.4
CC(=O)c1ccc(C)o1,C=c1ccc(=C(C)O)o1,85.1,89.0
CC(=O)c1ccc(C)o1,C=C1C=CC(C(C)=O)O1,77.1,78.9
NC(=O)c1ncon1,N=C(O)c1ncon1,47.2,49.0
CC(=O)C(O)CF,CC(O)C(O)=CF,56.1,57.2
CC(=O)C(O)CF,C=C(O)C(O)CF,48.8,51.7
CC(=O)C(O)CF,CC(O)=C(O)CF,45.8,43.7
CC(=O)C(O)CF,CC(O)C(=O)CF,12.4,13.1
CC(=O)N1CC1C,C=C(O)N1CC1C,86.5,90.5
Cc1nc[nH]c1O,CC1N=CN=C1O,11.8,16.8
Cc1nc[nH]c1O,Cc1[nH]cnc1O,-19.6,-17.2
Cc1nc[nH]c1O,CC1NC=NC1=O,-14.7,-11.7
Cc1nc[nH]c1O,CC1N=CNC1=O,-37.1,-33.4
CC(=O)c1ccc(O)o1,C=C(O)C1C=CC(=O)O1,14.3,17.8
CC(=O)c1ccc(O)o1,CC(=O)C1=CCC(=O)O1,-31.7,-31.5
CC(=O)c1ccc(O)o1,CC(O)=C1C=CC(=O)O1,-29.0,-25.5
CC(=O)c1ccc(O)o1,CC(=O)C1C=CC(=O)O1,-33.9,-32.5